Calculated geometry (isolated molecules, Å, at the energy minimum):

42
C14H20N2O5S
C 1.0431 -1.1391 1.6688
C -0.9382 3.7236 2.4868
C 0.1022 -2.1209 -0.4545
H 0.2800 -0.3177 -2.2076
N -1.3259 5.0302 2.4716
N 1.3130 3.7007 -0.5466
C 2.2639 -2.9938 0.5058
H 0.5959 5.1914 0.6715
H -4.1134 -0.9860 -2.8823
H 1.9439 2.0557 -1.6175
C 0.2092 -0.8728 0.4232
H 2.9904 -0.9888 0.7723
C 0.5785 4.1250 0.4880
C -0.0797 1.8917 1.0751
O -2.2542 0.1172 -1.1110
H 1.1464 -0.2174 2.2421
H -0.6258 1.2354 1.7345
H -0.7909 -0.5409 0.6984
C 2.4097 -1.7238 1.3344
H 1.3443 -3.6320 -1.3475
H -0.4707 -2.8464 0.1301
C -3.1271 -1.4277 -3.0033
H 0.4810 -1.8385 2.2937
C 1.3504 2.3951 -0.7772
H -2.5422 -0.8743 -3.7318
H -1.3552 5.5359 1.6066
C -0.6718 -1.9070 -1.7590
H -3.2092 -2.4786 -3.2653
S -2.3424 -1.2824 -1.4297
H 2.9565 -1.9264 2.2553
H -0.8325 -2.8778 -2.2333
C 0.6742 1.4498 0.0026
H -1.9646 5.3075 3.1957
O -1.2029 2.9745 3.4075
H 3.2441 -3.3999 0.2547
H 2.0345 -2.0207 -1.3995
C 1.4772 -2.7155 -0.7693
O -0.0528 -1.0810 -2.6988
O -2.9694 -2.1871 -0.5053
H 1.7447 -3.7546 1.0964
C -0.1324 3.2639 1.3133
O 0.8183 0.1537 -0.3889

Structure: CS(=O)(=O)[C@@H](O)[C@H]1CCCC[C@H]1Oc1cncc(C(N)=O)c1